Calculated conformers (isolated molecules, atoms numbered as in the SMILES, hydrogens last, ±0.004 eV)

FCCOc1ccn[nH]1:

conformer: shape, relative energy (eV)
1: F1-C2-C3-O4 71°; C2-C3-O4-C5 -179°; C3-O4-C5-C6 -1°, 0.000
2: F1-C2-C3-O4 -68°; C2-C3-O4-C5 -77°; C3-O4-C5-C6 -9°, 0.026
3: F1-C2-C3-O4 -71°; C2-C3-O4-C5 104°; C3-O4-C5-C6 128°, 0.049
4: F1-C2-C3-O4 73°; C2-C3-O4-C5 -96°; C3-O4-C5-C6 15°, 0.054

C#CC/C=N\Cc1cccs1:

1: C2-C3-C4-N5 175°; C4-N5-C6-C7 -82°; N5-C6-C7-C8 -21°, 0.000
2: C2-C3-C4-N5 -82°; C4-N5-C6-C7 -88°; N5-C6-C7-C8 134°, 0.009
3: C2-C3-C4-N5 -133°; C4-N5-C6-C7 -95°; N5-C6-C7-C8 -105°, 0.016
4: C2-C3-C4-N5 -90°; C4-N5-C6-C7 -84°; N5-C6-C7-C8 -22°, 0.022

COc1ccc(/C=N/O)nc1:

1: C1-O2-C3-C4 -180°; C5-C6-C7-N8 0°; C7-N8-O9-H18 180°, 0.000
2: C1-O2-C3-C4 0°; C5-C6-C7-N8 0°; C7-N8-O9-H18 -180°, 0.008
3: C1-O2-C3-C4 0°; C5-C6-C7-N8 -180°; C7-N8-O9-H18 180°, 0.156
4: C1-O2-C3-C4 -180°; C5-C6-C7-N8 -179°; C7-N8-O9-H18 -180°, 0.162

COc1ccc(/C=N\O)nc1:

1: C1-O2-C3-C4 -179°; C5-C6-C7-N8 180°; C7-N8-O9-H18 0°; hydrogen bond O9-H···N10 1.76 Å, 0.000
2: C1-O2-C3-C4 1°; C5-C6-C7-N8 180°; C7-N8-O9-H18 0°; hydrogen bond O9-H···N10 1.76 Å, 0.008
3: C1-O2-C3-C4 1°; C5-C6-C7-N8 0°; C7-N8-O9-H18 -180°, 0.032
4: C1-O2-C3-C4 180°; C5-C6-C7-N8 -1°; C7-N8-O9-H18 -180°, 0.039
5: C1-O2-C3-C4 -180°; C5-C6-C7-N8 -165°; C7-N8-O9-H18 178°, 0.254

CP(C)C(=C=O)COc1ccccc1:

1: C1-P2-C4-C5 -76°; P2-C4-C7-O8 -65°; C4-C7-O8-C9 -69°; C7-O8-C9-C10 -16°, 0.000
2: C1-P2-C4-C5 -44°; P2-C4-C7-O8 111°; C4-C7-O8-C9 -70°; C7-O8-C9-C10 -13°, 0.029
3: C1-P2-C4-C5 -75°; P2-C4-C7-O8 -69°; C4-C7-O8-C9 174°; C7-O8-C9-C10 -177°, 0.031
4: C1-P2-C4-C5 -132°; P2-C4-C7-O8 -83°; C4-C7-O8-C9 175°; C7-O8-C9-C10 2°, 0.049

CC(=O)NCN(C)c1nc(C)ccc1C(=O)OCS(C)(=O)=O:

1: C1-C2-N4-C5 179°; C2-N4-C5-N6 104°; N4-C5-N6-C7 -69°; C5-N6-C8-N9 89°; C13-C14-C15-O16 44°; hydrogen bond N4-H···O21 1.95 Å, 0.000
2: C1-C2-N4-C5 -180°; C2-N4-C5-N6 100°; N4-C5-N6-C7 -78°; C5-N6-C8-N9 -8°; C13-C14-C15-O16 -31°, 0.016
3: C1-C2-N4-C5 173°; C2-N4-C5-N6 -103°; N4-C5-N6-C7 52°; C5-N6-C8-N9 -18°; C13-C14-C15-O16 -37°, 0.016
4: C1-C2-N4-C5 -173°; C2-N4-C5-N6 99°; N4-C5-N6-C7 74°; C5-N6-C8-N9 126°; C13-C14-C15-O16 170°, 0.018
5: C1-C2-N4-C5 -10°; C2-N4-C5-N6 -103°; N4-C5-N6-C7 70°; C5-N6-C8-N9 -58°; C13-C14-C15-O16 -74°; hydrogen bond N4-H···O22 2.03 Å, 0.213